## Bonds broken and formed, computed (isolated molecules, 298.15 K, bond dissociation enthalpies in kcal/mol, machine-learned potential, ±0.6 kcal/mol)

CC(O)C(O)c1ccc(Cl)cc1 + chlorine, ClCl → hydrogen chloride, Cl + CC(O)C(O)c1ccc(Cl)cc1Cl; broken H-C in CC(O)C(O)c1ccc(Cl)cc1 113.0, Cl-Cl in chlorine, ClCl 57.8; formed H-Cl in hydrogen chloride, Cl 103.0, C-Cl in CC(O)C(O)c1ccc(Cl)cc1Cl 96.0; ΔH 170.8 - 199.0 = -28.2 kcal/mol